**Calculated proton affinities of CC(C)CCS(C)=O (isolated molecules, 298.15 K, machine-learned potential, ±0.5 kcal/mol)**

| ion formed | atom | proton affinity (kcal/mol) |
| --- | --- | --- |
| CC(C)CCS(C)=[OH+] | O | 215.7 |